## Computed bond strengths (gas phase, 298.15 K, machine-learned potential, ±2 kJ/mol)

### COc1cccc(C=CB(O)O)c1

bond: radicals formed | bond dissociation enthalpy (kJ/mol)
- B-O: COc1cccc(C=C[B]O)c1 + hydroxyl radical, [OH] | 623.2
- C-B: [CH]=Cc1cccc(OC)c1 + O[B]O | 487.0
- C-H: COc1[c]ccc(C=CB(O)O)c1 + hydrogen atom, [H] | 481.8
- O-H: COc1cccc(C=CB([O])O)c1 + hydrogen atom, [H] | 480.5
- C-C: COc1c[c]ccc1 + [CH]=CB(O)O | 479.8
- C-H: COc1cc[c]c(C=CB(O)O)c1 + hydrogen atom, [H] | 474.1
- C-H: COc1c[c]cc(C=CB(O)O)c1 + hydrogen atom, [H] | 470.8
- C-H: COc1[c]c(C=CB(O)O)ccc1 + hydrogen atom, [H] | 469.4
- C-H: COc1cccc(C=[C]B(O)O)c1 + hydrogen atom, [H] | 437.7
- C-O: methoxy radical, C[O] + OB(O)C=Cc1c[c]ccc1 | 426.1
- C-H: COc1cccc([C]=CB(O)O)c1 + hydrogen atom, [H] | 422.1
- C-H: [CH2]Oc1cccc(C=CB(O)O)c1 + hydrogen atom, [H] | 408.3
- C-O: methyl radical, [CH3] + [O]c1cccc(C=CB(O)O)c1 | 274.0

### FC(F)(F)c1ccc(Cl)o1

- C-H: FC(F)(F)c1c[c]c(Cl)o1 + hydrogen atom, [H] | 509.9
- C-H: FC(F)(F)c1[c]cc(Cl)o1 + hydrogen atom, [H] | 507.2
- C-F: fluorine atom, [F] + F[C](F)c1ccc(Cl)o1 | 494.5
- C-C: F[C](F)F + Clc1cc[c]o1 | 483.0
- C-Cl: FC(F)(F)c1cc[c]o1 + chlorine atom, [Cl] | 423.0